## Bonds broken and formed (computed, isolated molecules, 298.15 K, bond dissociation enthalpies in kJ/mol, ±1.9 kJ/mol)

CC(C)CCCCBr + hydrogen peroxide, OO -> 2-propanol, CC(C)O + OCCCCBr
Broken: C-C in CC(C)CCCCBr 364.5, O-O in hydrogen peroxide, OO 209.5
Formed: C-O in 2-propanol, CC(C)O 398.9, C-O in OCCCCBr 395.0
ΔH = 574.0 - 793.9 = -219.9 kJ/mol

CSCOCO + chloromethane, CCl -> dimethyl sulfide, CSC + OCOCCl
Broken: S-C in CSCOCO 301.1, C-Cl in chloromethane, CCl 349.7
Formed: S-C in dimethyl sulfide, CSC 304.5, C-Cl in OCOCCl 350.2
ΔH = 650.8 - 654.7 = -3.9 kJ/mol

CSCCCF + hydrogen, [H][H] -> FCCCS + methane, C
Broken: S-C in CSCCCF 306.1, H-H in hydrogen, [H][H] 435.4
Formed: S-H in FCCCS 363.3, C-H in methane, C 438.0
ΔH = 741.5 - 801.3 = -59.8 kJ/mol

CSC1CSCS1 + hydrogen bromide, Br -> bromomethane, CBr + SC1CSCS1
Broken: C-S in CSC1CSCS1 304.5, Br-H in hydrogen bromide, Br 364.7
Formed: C-Br in bromomethane, CBr 293.5, S-H in SC1CSCS1 356.6
ΔH = 669.2 - 650.1 = 19.1 kJ/mol

1-propanol, CCCO + hydrogen fluoride, F -> CC(F)CO + hydrogen, [H][H]
Broken: C-H in 1-propanol, CCCO 414.1, F-H in hydrogen fluoride, F 570.3
Formed: C-F in CC(F)CO 485.6, H-H in hydrogen, [H][H] 435.4
ΔH = 984.4 - 921.0 = 63.4 kJ/mol